Tautomeric equilibria (calculated, isolated molecules, 298.15 K, ±0.5 kcal/mol)

tautomer A	tautomer B	ΔH (A to B) (kcal/mol)	ΔG (A to B) (kcal/mol)	B at equilibrium (%)
OCCSC=C(O)O	O=C(O)CSCCO	-17.9	-18.2	>99
O=S(=O)(N=c1cn[nH][nH]1)c1ccnnn1	O=S(=O)(Nc1c[nH]nn1)c1ccnnn1	-11.3	-11.9	>99
O=S(=O)(Nc1cn[nH]n1)c1ccnnn1	O=S(=O)(Nc1c[nH]nn1)c1ccnnn1	3.1	3.0	<1
O=S(=O)(Nc1cnn[nH]1)c1ccnnn1	O=S(=O)(Nc1c[nH]nn1)c1ccnnn1	-2.0	-1.9	96
C=C(O)NC1CCC(N(C)C)CC1	CC(=O)NC1CCC(N(C)C)CC1	-25.1	-25.8	>99
CC(O)=NC1CCC(N(C)C)CC1	CC(=O)NC1CCC(N(C)C)CC1	-14.1	-14.3	>99
OC1=CC=NC(=Cc2ccccc2)C1	Oc1ccnc(Cc2ccccc2)c1	-25.1	-25.0	>99
OC1=CC(=Cc2ccccc2)NC=C1	Oc1ccnc(Cc2ccccc2)c1	-17.9	-17.8	>99
O=C1C=CNC(=Cc2ccccc2)C1	Oc1ccnc(Cc2ccccc2)c1	-14.4	-14.2	>99
O=C1C=C(Cc2ccccc2)N=CC1	Oc1ccnc(Cc2ccccc2)c1	-17.7	-16.7	>99
C#CCC(O)=NCO	C#CCC(=O)NCO	-16.2	-16.3	>99
C#CC=C(O)NCO	C#CCC(=O)NCO	-17.6	-17.6	>99
COC(=O)C1N=CC(CO)=N1	COC(=O)c1nc(CO)c[nH]1	-20.4	-20.4	>99
COC(=O)c1ncc(CO)[nH]1	COC(=O)c1nc(CO)c[nH]1	-0.9	-0.8	80
COC(O)=C1N=CC(CO)=N1	COC(=O)c1nc(CO)c[nH]1	-22.8	-23.3	>99
OC=CCCc1ccc(C(F)(F)F)cc1	O=CCCCc1ccc(C(F)(F)F)cc1	-8.0	-8.3	>99
C#CCCOC(O)=CCC(=C)O	C#CCCOC(=O)CCC(C)=O	-37.7	-38.5	>99
C#CCCOC(O)=CCC(C)=O	C#CCCOC(=O)CCC(C)=O	-24.4	-25.4	>99
C#CCCOC(=O)CC=C(C)O	C#CCCOC(=O)CCC(C)=O	-9.1	-10.3	>99
C#CCCOC(O)=CC=C(C)O	C#CCCOC(=O)CCC(C)=O	-33.3	-33.1	>99
CS(=O)(=O)C(O)=CC=C(O)O	CS(=O)(=O)C(=O)CCC(=O)O	-24.3	-25.3	>99
CS(=O)(=O)C(=O)CC=C(O)O	CS(=O)(=O)C(=O)CCC(=O)O	-21.6	-22.2	>99
CS(=O)(=O)C(O)=CCC(=O)O	CS(=O)(=O)C(=O)CCC(=O)O	-7.9	-8.0	>99
CC(O)=NN1CCN(C(=O)O)CC1	CC(=O)NN1CCN(C(=O)O)CC1	-4.9	-5.8	>99
C=C(O)NN1CCN(C(=O)O)CC1	CC(=O)NN1CCN(C(=O)O)CC1	-20.8	-21.7	>99
O=C(OC=CO)c1cccc([N+](=O)[O-])c1	O=CCOC(=O)c1cccc([N+](=O)[O-])c1	-8.5	-8.7	>99
N#COCc1c[nH]cn1	N#COCc1cnc[nH]1	1.2	1.3	9